**Heats of reaction (computed, gas phase, 298.15 K, from a machine-learned potential, ±0.6 kcal/mol)**

reaction: type | heat of reaction (kcal/mol) | Gibbs energy of reaction (kcal/mol)
- CC1CC2CCCC12 + hydrogen ([H][H]) -> CCC1CCCC1C: opening of the four-membered ring with hydrogen | -31.3 | -24.6
- CC1CC2CCCC12 + chlorine (ClCl) -> CC1CC2(Cl)CCCC12 + hydrogen chloride (Cl): chlorination of a saturated carbon | -33.8 | -33.2
- CC1CC2CCCC12 + hydrogen ([H][H]) -> isopropylcyclopentane (CC(C)C1CCCC1): opening of the four-membered ring with hydrogen | -30.6 | -23.8
- CC1CC2CCCC12 + chlorine (ClCl) -> CC1CC2CCCC12Cl + hydrogen chloride (Cl): chlorination of a saturated carbon | -33.6 | -32.7
- CC1CC2CCCC2CCN1 + chlorine (ClCl) -> CC1CC2CCC(Cl)C2CCN1 + hydrogen chloride (Cl): chlorination of a saturated carbon | -32.4 | -31.5
- CC1CC2CCCC2CCN1 + chlorine (ClCl) -> CC1(Cl)CC2CCCC2CCN1 + hydrogen chloride (Cl): chlorination of a saturated carbon | -38.6 | -38.3